Computed reaction energies (isolated molecules, 298.15 K, machine-learned potential, ±3 kJ/mol):

reaction: type | ΔH (kJ/mol) | Gibbs energy of reaction (kJ/mol)
- O=C(O)c1ccc(F)o1 + C = Cc1ccc(F)o1 + O=CO: exchange of groups with methane | 26 | 17
- O=C(O)c1ccc(F)o1 + O[N+](=O)[O-] = O=C(O)c1oc(F)cc1[N+](=O)[O-] + O: nitration of the aromatic ring with nitric acid | -87 | -78
- O=C(O)c1ccc(O)o1 + O[N+](=O)[O-] = O=C(O)c1cc([N+](=O)[O-])c(O)o1 + O: nitration of the aromatic ring with nitric acid | -131 | -122
- O=C(O)c1ccc(O)o1 = Oc1ccco1 + O=C=O: loss of carbon dioxide | -14 | -60
- O=Cc1ccc(C=O)o1 + CN = CN=Cc1ccc(C=O)o1 + O: imine formation with methylamine | -25 | -21
- O=Cc1ccc(C=O)o1 + C#N = N#CC(O)c1ccc(C=O)o1: addition of hydrogen cyanide to the carbonyl group | -36 | 6